# Computed reaction enthalpies from bond strengths (isolated molecules, 298.15 K, bond dissociation enthalpies in kcal/mol, ±0.5 kcal/mol)

NS(=O)(=O)CF + [H][H] (hydrogen) -> F (hydrogen fluoride) + CS(N)(=O)=O
Broken: F-C in NS(=O)(=O)CF 108.8, H-H in [H][H] (hydrogen) 104.1
Formed: F-H in F (hydrogen fluoride) 136.3, C-H in CS(N)(=O)=O 104.5
ΔH = 212.9 - 240.8 = -27.9 kcal/mol

COCC(=O)N=[N+]=[N-] + Cl (hydrogen chloride) -> COC(Cl)C(=O)N=[N+]=[N-] + [H][H] (hydrogen)
Broken: C-H in COCC(=O)N=[N+]=[N-] 85.0, Cl-H in Cl (hydrogen chloride) 103.0
Formed: C-Cl in COC(Cl)C(=O)N=[N+]=[N-] 68.9, H-H in [H][H] (hydrogen) 104.1
ΔH = 188.0 - 173.0 = 15.0 kcal/mol

C1=CC(C2CC2)C=C1 + BrBr (bromine) -> BrC1CC1 (bromocyclopropane) + BrC1C=CC=C1
Broken: C-C in C1=CC(C2CC2)C=C1 79.9, Br-Br in BrBr (bromine) 46.0
Formed: C-Br in BrC1CC1 (bromocyclopropane) 77.5, C-Br in BrC1C=CC=C1 51.0
ΔH = 125.9 - 128.5 = -2.6 kcal/mol